Geometry (calculated, isolated molecules, Å, at the energy minimum):

CN(C)[C@H]1CO[C@H](N[C@H]2CCCc3ccncc3OC2)[C@H]1CO, C17H27N3O3

Rotational constants (GHz): 0.424, 0.148, 0.137

50
CN(C)[C@H]1CO[C@H](N[C@H]2CCCc3ccncc3OC2)[C@H]1CO C17H27N3O3
H -0.57 -0.47 -5.41
C 0.42 0.15 -1.55
H 0.19 -3.05 2.17
H -0.10 0.78 -0.82
H 1.02 1.89 -3.34
C 0.22 -1.49 -3.24
C 1.74 0.81 -1.94
H -2.21 -2.13 1.75
C 0.69 -1.23 -0.97
C -1.22 0.73 3.50
H -2.49 1.50 -2.98
H 2.33 0.97 -1.05
H 3.22 -0.90 3.57
C -0.48 -0.23 -2.73
H -1.46 -0.51 -2.34
H 2.72 3.17 3.84
H -0.42 -2.70 -0.15
H 1.57 -2.09 1.60
C -1.89 -0.62 3.25
O 0.74 -1.58 3.42
H 1.02 -1.24 -3.94
C 0.89 2.06 3.67
H -1.04 2.32 -2.35
O 1.58 2.06 -2.57
C -1.23 0.27 -4.96
C 2.55 -0.05 3.60
H -0.46 -2.20 -3.71
H 1.65 -1.27 -0.45
C 2.26 2.19 3.75
H -2.96 -0.49 3.46
H -2.36 -0.50 1.15
C 1.18 -0.27 3.51
H 2.31 0.12 -2.59
H -1.59 2.65 -3.99
H -1.37 1.07 -5.68
C -1.77 -1.13 1.82
N -0.63 0.81 -3.75
O 0.79 -2.10 -2.08
C -1.49 1.88 -3.24
H -1.53 -1.36 3.96
N 3.11 1.15 3.71
H -1.58 1.13 4.45
H 0.04 -0.18 1.19
C -0.36 -1.19 1.24
N -0.42 -1.69 -0.13
C 0.59 -2.04 2.08
C 0.29 0.80 3.56
H 0.26 2.95 3.71
H -2.20 -0.20 -4.76
H -1.55 1.44 2.74

CN(C)[C@H]1CO[C@H](N[C@H]2CCCc3ccncc3OC2)[C@@H]1CO, C17H27N3O3

Rotational constants (GHz): 0.514, 0.122, 0.120

50
CN(C)[C@H]1CO[C@H](N[C@H]2CCCc3ccncc3OC2)[C@@H]1CO C17H27N3O3
C -3.74 2.79 1.09
H -2.90 0.07 1.35
O 1.07 0.16 0.90
C -2.91 4.74 0.27
H 4.95 -3.65 -0.31
H -0.82 -0.66 -2.23
H 2.84 0.36 -0.16
N -0.82 -1.10 0.18
C -3.55 2.15 -0.12
C -2.98 -0.08 0.27
H -0.17 -3.29 1.50
C 0.58 -0.94 0.09
H 3.27 -3.95 0.11
H -2.76 2.96 -3.30
H -2.56 -0.59 -2.19
H 5.37 -1.29 1.48
H -1.41 1.08 -3.69
C 4.14 -3.34 0.34
C -1.60 0.02 -0.37
C -1.66 -0.05 -1.90
H 1.53 -2.87 -0.17
H -1.14 0.98 -0.07
C 2.48 0.02 0.82
H 2.92 0.64 1.60
H -4.17 2.25 1.93
H -2.65 5.78 0.45
H 0.62 -0.97 2.54
C -2.71 4.18 -0.99
H -3.72 1.58 -2.78
N -3.42 4.07 1.30
H -1.08 -1.27 1.14
N 3.86 -1.93 0.13
H 5.88 -1.53 -0.20
C 5.07 -1.17 0.43
O -3.92 0.83 -0.28
C 1.41 -2.13 0.62
H -3.38 -1.07 0.08
C 2.76 -1.48 0.98
H -2.30 4.78 -1.79
H 0.86 -0.73 -0.95
H 2.99 -1.70 2.04
H -0.72 1.85 -2.28
O 0.43 -1.86 2.86
H 4.92 -0.11 0.23
C -1.59 1.29 -2.63
H 1.42 -3.54 2.23
C -2.84 2.18 -2.54
C -3.03 2.85 -1.21
C 0.75 -2.78 1.82
H 4.43 -3.54 1.39

CN(C)[C@H]1CO[C@H](N[C@@H]2CCCc3ccncc3OC2)[C@H]1CO, C17H27N3O3

Rotational constants (GHz): 0.414, 0.158, 0.143

50
CN(C)[C@H]1CO[C@H](N[C@@H]2CCCc3ccncc3OC2)[C@H]1CO C17H27N3O3
H -1.01 -0.41 4.31
H -0.45 -0.27 -0.99
O -1.83 0.32 2.58
C -0.81 0.36 3.58
H 2.83 0.77 -4.50
H -1.81 1.07 0.69
H 1.94 -2.73 -2.53
C -1.25 -0.98 -0.74
C 0.23 -1.60 -3.12
H 1.31 2.60 1.72
C -2.35 0.42 -2.64
H -0.82 1.34 4.07
H -0.40 2.74 2.06
C 2.88 0.50 2.79
N 1.65 0.78 3.51
H 0.17 -2.59 -0.69
C 1.77 0.27 4.87
C -1.71 -0.18 -3.90
H 3.07 -0.58 2.70
C -2.53 -0.53 -1.46
N -1.34 -1.00 0.72
H 2.64 0.72 5.35
H 0.82 0.32 0.68
C -0.79 -2.36 -1.17
H -2.23 -1.11 -4.15
H -1.85 0.51 -4.73
H 0.68 -0.92 2.71
C 2.07 0.10 -4.12
H -1.52 -3.11 -0.87
C -1.26 0.34 1.29
H -2.24 -1.39 1.00
H -3.16 -0.02 -0.73
C 0.73 0.40 -4.28
H -3.33 0.80 -2.93
H 0.75 2.52 -0.49
H -1.76 1.28 -2.32
H 1.90 -0.83 4.89
C -0.24 -0.46 -3.78
H -3.09 -1.41 -1.78
H 0.43 1.30 -4.81
H 2.83 0.91 1.78
C 0.20 0.76 1.46
N 2.52 -1.00 -3.50
C 0.32 2.28 1.40
C 0.51 0.16 2.84
H 3.71 0.96 3.31
H 0.89 0.52 5.45
C 1.59 -1.83 -3.02
O 0.02 2.75 0.09
O -0.67 -2.49 -2.59

CN(C)[C@H]1CO[C@H](N[C@@H]2CCCc3ccncc3OC2)[C@@H]1CO, C17H27N3O3

Rotational constants (GHz): 0.625, 0.111, 0.107

50
CN(C)[C@H]1CO[C@H](N[C@@H]2CCCc3ccncc3OC2)[C@@H]1CO C17H27N3O3
C -0.67 1.24 -2.82
H 1.94 -0.57 0.96
H -2.45 -4.18 5.37
C -0.35 -3.69 2.76
O 0.80 3.04 1.28
O -1.00 0.58 -1.62
H 1.23 -4.19 1.41
C -2.12 -3.97 4.36
C -0.03 2.57 -2.39
C -1.35 -3.43 1.83
C -2.68 -3.47 2.22
H -0.47 3.95 -4.63
H 0.80 5.09 -2.83
C -0.17 -0.93 1.01
H -3.46 -3.29 1.48
N 0.96 3.03 -3.35
H 0.29 4.23 -0.27
H -2.13 -1.45 0.26
H -0.53 -0.94 2.04
H 1.67 -4.21 3.11
H 1.47 -1.68 3.14
H -1.58 1.35 -3.41
H -1.14 0.86 0.80
H 0.69 2.11 1.50
H -0.83 3.32 -2.27
C 1.55 4.29 -2.92
C 0.12 0.78 -0.75
H 1.10 3.58 -5.36
C 1.28 -1.44 1.01
C -0.76 -3.97 4.05
H 2.05 4.18 -1.96
H 2.78 -2.36 2.20
O -1.01 -3.18 0.52
C 0.57 2.24 -1.01
C 1.10 -3.66 2.36
H -0.82 -1.75 -0.88
N -3.08 -3.73 3.47
H -0.03 -4.19 4.82
C 1.70 -2.26 2.23
H 2.29 4.61 -3.65
N -0.22 0.48 0.61
H 1.47 -2.04 0.11
H -0.98 3.11 0.21
C 0.10 3.21 0.06
H -0.03 2.28 -5.04
C 0.35 3.22 -4.66
C -1.10 -1.80 0.17
H 0.07 0.66 -3.39
H 1.66 2.27 -1.06
H 0.93 0.10 -1.06

C[C@H](N)CCC=O, C5H11NO

Rotational constants (GHz): 4.669, 1.742, 1.515

18
C[C@H](N)CCC=O C5H11NO
H -0.79 -2.47 1.19
O -0.35 2.72 -0.48
C -0.34 1.86 -1.34
H -0.95 2.00 -2.25
H -0.14 -0.20 -1.70
C 0.48 0.60 -1.30
C 1.04 0.28 0.08
H 0.49 -0.50 1.98
C 0.06 -0.50 0.97
H 0.87 -2.46 0.57
N -1.25 0.15 0.92
H 1.95 -0.31 -0.02
C -0.09 -1.94 0.53
H -1.19 1.11 1.22
H 1.31 1.22 0.57
H -1.89 -0.32 1.55
H 1.28 0.76 -2.02
H -0.48 -2.00 -0.48

N#Cc1c(S)c(NN)c(CCO)c2onnc12, C9H9N5O2S

Rotational constants (GHz): 0.522, 0.430, 0.250

26
N#Cc1c(S)c(NN)c(CCO)c2onnc12 C9H9N5O2S
C -0.84 2.08 1.57
H -1.25 2.51 0.65
N 2.69 0.21 0.75
C -1.15 0.59 1.62
C -1.36 -1.00 -1.82
O -2.94 0.02 -0.66
H 0.76 3.19 1.60
H -1.31 2.57 2.42
C -0.08 -1.50 -2.07
H 1.12 -0.11 1.97
C 0.56 -0.64 0.14
O 0.58 2.25 1.62
S 2.44 -2.10 -1.34
H -0.71 0.17 2.52
H 3.41 -0.00 1.43
N 0.43 -2.71 -4.30
C 0.21 -2.17 -3.30
C 0.89 -1.33 -1.08
H 3.13 -1.19 -0.63
N 1.53 -0.54 1.15
C -0.72 -0.15 0.38
C -1.66 -0.36 -0.63
H 2.47 1.20 0.82
N -3.44 -0.44 -1.97
N -2.52 -1.01 -2.58
H -2.23 0.48 1.72